Tautomers, computed (gas phase, 298.15 K, ±3 kJ/mol)

tautomer A: tautomer B | ΔH (A to B) (kJ/mol) | ΔG (A to B) (kJ/mol)
- N=CC(O)C(O)OCCc1ccccc1: NCC(O)C(=O)OCCc1ccccc1 | -89.4 | -90.4
- NC=C(O)C(O)OCCc1ccccc1: NCC(O)C(=O)OCCc1ccccc1 | -97.2 | -92.7
- NCC(=O)C(O)OCCc1ccccc1: NCC(O)C(=O)OCCc1ccccc1 | -60.6 | -58.9
- NCC(O)=C(O)OCCc1ccccc1: NCC(O)C(=O)OCCc1ccccc1 | -111.5 | -107.3
- O=CC1N=NN=C1CCO: O=Cc1[nH]nnc1CCO | -108.2 | -106.9
- OC=C1N=NN=C1CCO: O=Cc1[nH]nnc1CCO | -74.1 | -75.2
- O=Cc1n[nH]nc1CCO: O=Cc1[nH]nnc1CCO | 11.5 | 12.0
- O=Cc1nn[nH]c1CCO: O=Cc1[nH]nnc1CCO | 10.0 | 11.2
- COC(O)=CC(O)=CC(O)Oc1ccccc1: COC(=O)CC(=O)CC(O)Oc1ccccc1 | -123.5 | -124.5
- COC(=O)C=C(O)CC(O)Oc1ccccc1: COC(=O)CC(=O)CC(O)Oc1ccccc1 | 4.2 | 3.7
- COC(O)=CC(=O)CC(O)Oc1ccccc1: COC(=O)CC(=O)CC(O)Oc1ccccc1 | -24.9 | -29.3
- COC(=O)CC(O)=CC(O)Oc1ccccc1: COC(=O)CC(=O)CC(O)Oc1ccccc1 | -40.3 | -40.4
- C=CN1CCC(OC(=C)O)CC1: C=CN1CCC(OC(C)=O)CC1 | -110.7 | -113.7